# Bonds broken and formed (calculated, gas phase, 298.15 K, bond dissociation enthalpies in kcal/mol, from a machine-learned potential, ±0.6 kcal/mol)

CC(C(=O)O)C1CO1 + Br → CC(Br)C(=O)O + C1CO1: ΔH 10.4 kcal/mol
  broken: C-C in CC(C(=O)O)C1CO1 87.8, Br-H in Br 87.2
  formed: C-Br in CC(Br)C(=O)O 60.7, C-H in C1CO1 103.9

CC(C(=O)O)c1ccc(C(F)(F)F)cc1 + S → CS + O=C(O)Cc1ccc(C(F)(F)F)cc1: ΔH 6.2 kcal/mol
  broken: C-C in CC(C(=O)O)c1ccc(C(F)(F)F)cc1 74.2, S-H in S 90.9
  formed: C-S in CS 74.4, C-H in O=C(O)Cc1ccc(C(F)(F)F)cc1 84.5